Calculated binding of pairs of molecules (isolated molecules, best geometry found, against the relaxed molecules far apart, ±0.1 kcal/mol)

pair: interaction energy (kcal/mol); closest contact
CO[SiH2][C@@H]1CO1 with methanethiol, CS: -4.4; O···H 2.36 Å
O=CCOC[SiH3] with uracil, O=c1cc[nH]c(=O)[nH]1: -10.2; O···H 1.88 Å
N/C=C/C(N)=O with acetonitrile, CC#N: -8.8; O···H 2.24 Å